## Calculated conformers of NC(=O)c1ccc(O)nn1 (isolated molecules, atoms numbered as in the SMILES, hydrogens last, ±0.4 kJ/mol)

conformer  shape                                                  ΔE (kJ/mol)
1          H11-N1-C2-O3 0°; N1-C2-C4-C5 180°; C6-C7-O8-H15 -180°  0.0
2          H11-N1-C2-O3 1°; N1-C2-C4-C5 -179°; C6-C7-O8-H15 0°    24.0